Acidities, computed (gas phase, 298.15 K, ±0.03 eV)

**CC(=O)c1cccc(S(=O)(=O)NCC=O)c1**

{"ion_formed": "CC(=O)c1cccc(S(=O)(=O)[N-]CC=O)c1", "atom": "N", "deprotonation_enthalpy_ev": 14.368}
{"ion_formed": "CC(=O)c1cccc(S(=O)(=O)N[CH-]C=O)c1", "atom": "C", "deprotonation_enthalpy_ev": 14.431}
{"ion_formed": "[CH2-]C(=O)c1cccc(S(=O)(=O)NCC=O)c1", "atom": "C", "deprotonation_enthalpy_ev": 15.155}

**CC(=O)c1cccc(S(=O)(=O)NCCO)c1**

{"ion_formed": "CC(=O)c1cccc(S(=O)(=O)[N-]CCO)c1", "atom": "N", "deprotonation_enthalpy_ev": 14.363}
{"ion_formed": "[CH2-]C(=O)c1cccc(S(=O)(=O)NCCO)c1", "atom": "C", "deprotonation_enthalpy_ev": 15.242}

**CC(=O)c1cccc(S(=O)(=O)NCCl)c1**

{"ion_formed": "CC(=O)c1cccc(S(=O)(=O)[N-]CCl)c1", "atom": "N", "deprotonation_enthalpy_ev": 14.161}
{"ion_formed": "[CH2-]C(=O)c1cccc(S(=O)(=O)NCCl)c1", "atom": "C", "deprotonation_enthalpy_ev": 15.337}

**CC(=O)c1cccc(S(=O)(=O)NCN(C)C)c1**

{"ion_formed": "CC(=O)c1cccc(S(=O)(=O)[N-]CN(C)C)c1", "atom": "N", "deprotonation_enthalpy_ev": 14.564}
{"ion_formed": "[CH2-]C(=O)c1cccc(S(=O)(=O)NCN(C)C)c1", "atom": "C", "deprotonation_enthalpy_ev": 15.336}

**CC(=O)c1cccc(S(=O)(=O)NCN)c1**

{"ion_formed": "CC(=O)c1cccc(S(=O)(=O)[N-]CN)c1", "atom": "N", "deprotonation_enthalpy_ev": 14.548}
{"ion_formed": "[CH2-]C(=O)c1cccc(S(=O)(=O)NCN)c1", "atom": "C", "deprotonation_enthalpy_ev": 15.287}

**CC(=O)c1cccc(S(=O)(=O)NCO)c1**

{"ion_formed": "CC(=O)c1cccc(S(=O)(=O)[N-]CO)c1", "atom": "N", "deprotonation_enthalpy_ev": 14.446}
{"ion_formed": "[CH2-]C(=O)c1cccc(S(=O)(=O)NCO)c1", "atom": "C", "deprotonation_enthalpy_ev": 15.274}

**CC(C)(C)CNS(=O)(=O)c1cccc(C(=O)O)c1**

{"ion_formed": "CC(C)(C)CNS(=O)(=O)c1cccc(C(=O)[O-])c1", "atom": "O", "deprotonation_enthalpy_ev": 14.331}
{"ion_formed": "CC(C)(C)C[N-]S(=O)(=O)c1cccc(C(=O)O)c1", "atom": "N", "deprotonation_enthalpy_ev": 14.622}

**CC(C)(C)CNS(=O)(=O)c1cccc(C2CC2)c1**

{"ion_formed": "CC(C)(C)C[N-]S(=O)(=O)c1cccc(C2CC2)c1", "atom": "N", "deprotonation_enthalpy_ev": 14.820}

**CC(C)(C)CNS(=O)(=O)c1cccc(C=O)c1**

{"ion_formed": "CC(C)(C)C[N-]S(=O)(=O)c1cccc(C=O)c1", "atom": "N", "deprotonation_enthalpy_ev": 14.542}

**CC(C)(C)CNS(=O)(=O)c1cccc(CN)c1**

{"ion_formed": "CC(C)(C)C[N-]S(=O)(=O)c1cccc(CN)c1", "atom": "N", "deprotonation_enthalpy_ev": 14.753}
{"ion_formed": "CC(C)(C)CNS(=O)(=O)c1cccc(C[NH-])c1", "atom": "N", "deprotonation_enthalpy_ev": 16.372}

**CC(C)(C)CNS(=O)(=O)c1cccc([N+](=O)[O-])c1**

{"ion_formed": "CC(C)(C)C[N-]S(=O)(=O)c1cccc([N+](=O)[O-])c1", "atom": "N", "deprotonation_enthalpy_ev": 14.433}

**CC(C)(C)CNS(=O)(=O)c1ccccc1**

{"ion_formed": "CC(C)(C)C[N-]S(=O)(=O)c1ccccc1", "atom": "N", "deprotonation_enthalpy_ev": 14.808}